Calculated bonds broken and formed (isolated molecules, 298.15 K, bond dissociation enthalpies in kcal/mol, ±0.5 kcal/mol)

C#CCC(C=C)OC#N + O (water) → C=CC(CO)OC#N + C#C (acetylene): ΔH 14.9 kcal/mol
  broken: C-C in C#CCC(C=C)OC#N 125.3, O-H in O (water) 118.6
  formed: C-O in C=CC(CO)OC#N 95.8, C-H in C#C (acetylene) 133.2

ClN1CCNCC1 + N (ammonia) → NN1CCNCC1 + Cl (hydrogen chloride): ΔH -1.1 kcal/mol
  broken: N-Cl in ClN1CCNCC1 58.2, N-H in N (ammonia) 107.2
  formed: N-N in NN1CCNCC1 63.5, Cl-H in Cl (hydrogen chloride) 103.0

COc1nscc1C#N + ClCl (chlorine) → COc1nsc(Cl)c1C#N + Cl (hydrogen chloride): ΔH -24.5 kcal/mol
  broken: C-H in COc1nscc1C#N 118.2, Cl-Cl in ClCl (chlorine) 57.8
  formed: C-Cl in COc1nsc(Cl)c1C#N 97.5, H-Cl in Cl (hydrogen chloride) 103.0

OCc1csc(C2CC2)n1 + OO (hydrogen peroxide) → Oc1csc(C2CC2)n1 + OCO: ΔH -61.0 kcal/mol
  broken: C-C in OCc1csc(C2CC2)n1 102.8, O-O in OO (hydrogen peroxide) 50.1
  formed: C-O in Oc1csc(C2CC2)n1 115.2, C-O in OCO 98.7

C=CC(B(O)O)S(C)=O + CCl (chloromethane) → C (methane) + C=CC(B(O)O)S(=O)CCl: ΔH 0.0 kcal/mol
  broken: H-C in C=CC(B(O)O)S(C)=O 101.9, C-Cl in CCl (chloromethane) 83.6
  formed: H-C in C (methane) 104.7, C-Cl in C=CC(B(O)O)S(=O)CCl 80.8